Geometry and vibrations (computed, isolated molecules, Å, at the energy minimum)

**S=C(CC1CC1)OCBr, C6H9BrOS**

18
S=C(CC1CC1)OCBr C6H9BrOS
S -0.95 0.20 2.37
C -0.68 -0.58 0.97
C -1.09 -0.09 -0.39
C 0.10 0.48 -1.12
C -0.12 1.60 -2.10
C 0.54 1.88 -0.78
O 0.01 -1.73 0.83
C 0.60 -2.31 1.96
Br 2.35 -1.53 2.30
H -1.85 0.67 -0.26
H -1.51 -0.93 -0.95
H 0.88 -0.23 -1.36
H 0.49 1.61 -2.99
H -1.13 1.94 -2.24
H 1.60 2.09 -0.78
H -0.03 2.40 -0.03
H 0.01 -2.14 2.85
H 0.77 -3.35 1.73

Vibrational wavenumbers, cm⁻¹: 31, 44, 66, 77, 163, 276, 295, 344, 358, 393, 570, 622, 656, 753, 778, 814, 848, 899, 947, 960, 989, 1049, 1063, 1079, 1111, 1142, 1199, 1205, 1229, 1243, 1275, 1303, 1332, 1358, 1416, 1473, 1475, 1481, 1519, 3052, 3117, 3126, 3145, 3150, 3178, 3212, 3232, 3245
Zero-point energy: 372.6 kJ/mol
Entropy at 298.15 K (vibrations below 60 cm^-1 counted as 60): 428.2 J/(mol K)
Rotational constants (GHz): 1.439, 0.527, 0.459

**CN(C)CC(=O)OC(=O)CO, C6H11NO4**

22
CN(C)CC(=O)OC(=O)CO C6H11NO4
C -1.15 -1.55 0.54
N -0.13 -0.54 0.77
C -0.12 -0.09 2.15
C 1.17 -1.03 0.37
C 1.31 -1.08 -1.14
O 1.91 -1.90 -1.75
O 0.60 -0.10 -1.83
C 0.49 1.14 -1.27
O 1.35 1.66 -0.62
C -0.79 1.81 -1.68
O -0.84 3.13 -1.21
H -0.99 -2.45 1.15
H -1.16 -1.85 -0.51
H -2.13 -1.14 0.80
H 0.61 0.71 2.26
H -1.10 0.30 2.40
H 0.13 -0.90 2.85
H 1.94 -0.36 0.74
H 1.39 -2.04 0.73
H -1.61 1.22 -1.28
H -0.86 1.79 -2.77
H -0.03 3.27 -0.70

Vibrational wavenumbers, cm⁻¹: 35, 68, 82, 95, 113, 168, 214, 256, 263, 288, 312, 353, 375, 403, 413, 495, 536, 548, 658, 740, 826, 889, 938, 1009, 1037, 1074, 1075, 1124, 1127, 1158, 1195, 1216, 1223, 1264, 1312, 1316, 1321, 1389, 1448, 1465, 1471, 1486, 1494, 1495, 1507, 1509, 1520, 1813, 1862, 2964, 2967, 3003, 3039, 3077, 3078, 3085, 3107, 3125, 3132, 3772
Zero-point energy: 468.5 kJ/mol
Entropy at 298.15 K (vibrations below 60 cm^-1 counted as 60): 456.8 J/(mol K)
Rotational constants (GHz): 1.350, 0.918, 0.689